Computed enthalpies of isomers (isolated molecules, 298.15 K, ±0.009 eV):

**C7H10O2S**

isomer,enthalpy above the lowest of these (eV)
C=C(C)[C@H]1C(=O)OC[C@@H]1S,0.000
C=C(C)[C@H]1C(=O)OC[C@H]1S,0.042

**C6H8ClNO3**

isomer,enthalpy above the lowest of these (eV)
O=C(O)C/C=N\C(=O)CCCl,0.000
O=C(O)C/C=N/C(=O)CCCl,0.008

**C5H13BN2O3**

isomer,enthalpy above the lowest of these (eV)
C[C@]1(B(O)O)CN[C@@H](NO)C1,0.000
C[C@]1(B(O)O)CN[C@H](NO)C1,0.022